## Isomers (computed, gas phase, 298.15 K, ±1.1 kJ/mol)

### C8H10N6OS

| isomer | ΔH relative to the lowest isomer listed (kJ/mol) |
| --- | --- |
| NNCSc1c[nH]c(/N=C\c2ccon2)n1 | 26.0 |
| NNCSc1c[nH]c(/N=C/c2ccon2)n1 | 0.0 |

### C9H10N2O3

| isomer | ΔH relative to the lowest isomer listed (kJ/mol) |
| --- | --- |
| CC(=O)C[C@H]1C(=O)NC(=O)[C@H]1CC#N | 7.8 |
| CC(=O)C[C@H]1C(=O)NC(=O)[C@@H]1CC#N | 0.0 |

### C16H31BrF2N4

| isomer | ΔH relative to the lowest isomer listed (kJ/mol) |
| --- | --- |
| CC(C)(C)[C@]1(Br)CC[C@H](NN)CC[C@]2(C(F)F)CNCCN[C@H]21 | 17.9 |
| CC(C)(C)[C@]1(Br)CC[C@H](NN)CC[C@@]2(C(F)F)CNCCN[C@H]21 | 17.4 |
| CC(C)(C)[C@]1(Br)CC[C@H](NN)CC[C@]2(C(F)F)CNCCN[C@@H]21 | 10.6 |
| CC(C)(C)[C@]1(Br)CC[C@@H](NN)CC[C@]2(C(F)F)CNCCN[C@H]21 | 0.0 |